Relaxed molecules: calculated positions (Å); atoms in no particular order

{"atoms": ["H", "H", "H", "H", "H", "H", "C", "H", "H", "C", "O", "C", "H", "Si", "H", "C", "C", "C", "H", "C", "H"],
 "positions": [[3.318, 2.809, -1.726], [-3.591, -1.879, 3.732], [-0.43, -0.448, 1.221], [-2.793, -0.499, -0.791], [1.292, 1.499, -2.584], [1.617, 0.558, 0.313], [-3.029, -1.321, 1.133], [-4.052, -1.588, 0.887], [-0.776, 0.489, -1.671], [-0.942, -0.277, 0.28], [4.02, 1.107, -2.518], [-2.32, -0.702, 0.165], [-1.716, -3.062, 2.828], [-2.427, -1.766, 2.834], [3.909, 0.159, -2.416], [1.112, 0.735, -0.631], [1.783, 1.326, -1.632], [3.212, 1.742, -1.534], [3.59, 1.543, -0.526], [-0.27, 0.315, -0.727], [-1.508, -0.742, 3.367]]}

Bonds of each atom but hydrogen, with their lengths:
C7: H8 1.086, C12 1.350, Si14 1.858
C10: H3 1.085, C12 1.447, C20 1.348
O11: H15 0.960, C18 1.423
C12: H4 1.086, C7 1.350, C10 1.447
Si14: H2 1.474, C7 1.858, H13 1.478, H21 1.476
C16: H6 1.085, C17 1.342, C20 1.448
C17: H5 1.085, C16 1.342, C18 1.492
C18: H1 1.089, O11 1.423, C17 1.492, H19 1.095
C20: H9 1.085, C10 1.348, C16 1.448

Double bonds: C7=C12, C10=C20, C16=C17

SMILES: OC/C=C/C=C/C=C\[SiH3]

Atoms in the order of the SMILES: O11, C18, C17, C16, C20, C10, C12, C7, Si14

{"atoms": ["H", "O", "H", "H", "N", "C", "C", "C", "C", "O", "H", "H", "C", "C", "C", "C", "C", "H", "H", "H", "H", "H", "H"],
 "positions": [[3.367, 0.402, 2.776], [-1.103, -0.509, -0.242], [0.019, -3.054, 1.454], [-3.131, 0.784, -1.212], [1.277, 2.217, -0.454], [1.419, -0.245, 2.298], [-2.162, 1.138, -1.556], [0.63, -1.082, 1.937], [-0.333, -2.028, 1.377], [-0.22, -2.435, -1.002], [2.34, 1.609, 1.991], [-1.291, -1.943, 1.893], [0.223, 0.416, -2.039], [0.812, 1.424, -1.156], [-1.175, -0.003, -1.584], [-0.539, -1.719, -0.09], [2.353, 0.794, 2.714], [2.079, 1.19, 3.689], [0.877, -0.452, -2.066], [-2.277, 1.557, -2.555], [-1.509, -0.806, -2.24], [0.165, 0.826, -3.047], [-1.818, 1.921, -0.883]]}

Bonds of each atom but hydrogen, with their lengths:
O2: C15 1.436, C16 1.344
N5: C14 1.157
C6: C8 1.206, C17 1.458
C7: H4 1.087, C15 1.509, H20 1.089, H23 1.088
C8: C6 1.206, C9 1.461
C9: H3 1.087, C8 1.461, H12 1.091, C16 1.513
O10: C16 1.203
C13: C14 1.464, C15 1.529, H19 1.087, H22 1.090
C14: N5 1.157, C13 1.464
C15: O2 1.436, C7 1.509, C13 1.529, H21 1.089
C16: O2 1.344, C9 1.513, O10 1.203
C17: H1 1.089, C6 1.458, H11 1.090, H18 1.087

Double bond: O10=C16
Triple bonds: N5#C14, C6#C8

SMILES: CC#CCC(=O)O[C@@H](C)CC#N

Atoms in the order of the SMILES: C17, C6, C8, C9, C16, O10, O2, C15, C7, C13, C14, N5